## Computed effects of one substituent (gas phase, 298.15 K, machine-learned potential, ±2 kJ/mol)

### Bond dissociation enthalpy

substituent: molecule | product | bond dissociation enthalpy (kJ/mol)
methoxymethyl: COCCC(=O)C[SiH3] | COC[CH]C(=O)C[SiH3] + [H] | 392.1
hydroxymethyl: O=C(C[SiH3])CCO | O=C([CH]CO)C[SiH3] + [H] | 393.8
phenyl: O=C(C[SiH3])Cc1ccccc1 | O=C([CH]c1ccccc1)C[SiH3] + [H] | 353.2
4-methoxyphenyl: COc1ccc(CC(=O)C[SiH3])cc1 | COc1ccc([CH]C(=O)C[SiH3])cc1 + [H] | 347.6
H: CC(=O)C[SiH3] | [CH2]C(=O)C[SiH3] + [H] | 403.6
4-methylphenyl: Cc1ccc(CC(=O)C[SiH3])cc1 | Cc1ccc([CH]C(=O)C[SiH3])cc1 + [H] | 350.9

### Deprotonation enthalpy

substituent: molecule | product | deprotonation enthalpy (kJ/mol)
methylsulfonyl: C#Cc1ccc(S(C)(=O)=O)[nH]1 | C#Cc1ccc(S(C)(=O)=O)[n-]1 | 1387.4
dimethylamino: C#Cc1ccc(N(C)C)[nH]1 | C#Cc1ccc(N(C)C)[n-]1 | 1454.1
phenyl: C#Cc1ccc(-c2ccccc2)[nH]1 | C#Cc1ccc(-c2ccccc2)[n-]1 | 1431.0
amino: C#Cc1ccc(N)[nH]1 | C#Cc1ccc(N)[n-]1 | 1458.0
aminomethyl: C#Cc1ccc(CN)[nH]1 | C#Cc1ccc(CN)[n-]1 | 1454.4
acetyl: C#Cc1ccc(C(C)=O)[nH]1 | C#Cc1ccc(C(C)=O)[n-]1 | 1421.0
acetoxy: C#Cc1ccc(OC(C)=O)[nH]1 | C#Cc1ccc(OC(C)=O)[n-]1 | 1415.9
benzyl: C#Cc1ccc(Cc2ccccc2)[nH]1 | C#Cc1ccc(Cc2ccccc2)[n-]1 | 1450.1
carbamoyl: C#Cc1ccc(C(N)=O)[nH]1 | C#Cc1ccc(C(N)=O)[n-]1 | 1412.5
trifluoromethyl: C#Cc1ccc(C(F)(F)F)[nH]1 | C#Cc1ccc(C(F)(F)F)[n-]1 | 1402.9
methoxycarbonyl: C#Cc1ccc(C(=O)OC)[nH]1 | C#Cc1ccc(C(=O)OC)[n-]1 | 1432.3
hydroxymethyl: C#Cc1ccc(CO)[nH]1 | C#Cc1ccc(CO)[n-]1 | 1434.5
hydroxy: C#Cc1ccc(O)[nH]1 | C#Cc1ccc(O)[n-]1 | 1436.9
bromo: C#Cc1ccc(Br)[nH]1 | C#Cc1ccc(Br)[n-]1 | 1417.1
H: C#Cc1ccc[nH]1 | C#Cc1ccc[n-]1 | 1465.5
methylthio: C#Cc1ccc(SC)[nH]1 | C#Cc1ccc(SC)[n-]1 | 1441.7
methyl: C#Cc1ccc(C)[nH]1 | C#Cc1ccc(C)[n-]1 | 1467.7
tert-butyl: C#Cc1ccc(C(C)(C)C)[nH]1 | C#Cc1ccc(C(C)(C)C)[n-]1 | 1456.0
carboxy: C#Cc1ccc(C(=O)O)[nH]1 | C#Cc1ccc(C(=O)O)[n-]1 | 1390.9
acetamido: C#Cc1ccc(NC(C)=O)[nH]1 | C#Cc1ccc(NC(C)=O)[n-]1 | 1426.2

### Hydrogenation of the C=O bond with [H][H]

substituent: molecule | product | reaction enthalpy (kJ/mol)
propargyl: C#CCCC(=O)CO | C#CCCC(O)CO | -59.7
dimethylamino: CN(C)CC(=O)CO | CN(C)CC(O)CO | -72.2
trifluoromethoxy: O=C(CO)COC(F)(F)F | OCC(O)COC(F)(F)F | -74.7
methylsulfinyl: CS(=O)CC(=O)CO | CS(=O)CC(O)CO | -68.5
carboxymethyl: O=C(O)CCC(=O)CO | O=C(O)CCC(O)CO | -59.9
acetamido: CC(=O)NCC(=O)CO | CC(=O)NCC(O)CO | -78.1
4-chlorophenyl: O=C(CO)Cc1ccc(Cl)cc1 | OCC(O)Cc1ccc(Cl)cc1 | -65.7
4-cyanophenyl: N#Cc1ccc(CC(=O)CO)cc1 | N#Cc1ccc(CC(O)CO)cc1 | -65.8
methylsulfonyl: CS(=O)(=O)CC(=O)CO | CS(=O)(=O)CC(O)CO | -72.2
oxiranyl: O=C(CO)CC1CO1 | OCC(O)CC1CO1 | -68.3
methoxycarbonyl: COC(=O)CC(=O)CO | COC(=O)CC(O)CO | -78.5
cyclopropyl: O=C(CO)CC1CC1 | OCC(O)CC1CC1 | -61.0
nitro: O=C(CO)C[N+](=O)[O-] | O=[N+]([O-])CC(O)CO | -84.9
isopropenyl: C=C(C)CC(=O)CO | C=C(C)CC(O)CO | -64.0
bromo: O=C(CO)CBr | OCC(O)CBr | -77.6
methyl: CCC(=O)CO | CCC(O)CO | -55.5
mercapto: O=C(CO)CS | OCC(O)CS | -72.7
acetoxy: CC(=O)OCC(=O)CO | CC(=O)OCC(O)CO | -79.5
carbamoyl: NC(=O)CC(=O)CO | NC(=O)CC(O)CO | -72.4
hydroxymethyl: O=C(CO)CCO | OCCC(O)CO | -57.9